Calculated deprotonation enthalpies (gas phase, 298.15 K, ±0.5 kcal/mol):

**C#CCNC(=O)C(N)F**

| ion formed | atom | deprotonation enthalpy (kcal/mol) |
| --- | --- | --- |
| C#CC[N-]C(=O)C(N)F | N | 346.6 |
| [C-]#CCNC(=O)C(N)F | C | 368.4 |
| C#CCNC(=O)[C-](N)F | C | 375.0 |

**C#CCNC(=O)C(N)O**

| ion formed | atom | deprotonation enthalpy (kcal/mol) |
| --- | --- | --- |
| C#CC[N-]C(=O)C(N)O | N | 346.9 |
| C#CCNC(=O)C(N)[O-] | O | 357.7 |
| [C-]#CCNC(=O)C(N)O | C | 368.0 |
| C#CCNC(=O)C([NH-])O | N | 373.2 |
| C#CCNC(=O)[C-](N)O | C | 374.2 |

**C#CCNC(=O)CN**

| ion formed | atom | deprotonation enthalpy (kcal/mol) |
| --- | --- | --- |
| C#CC[N-]C(=O)CN | N | 352.1 |
| [C-]#CCNC(=O)CN | C | 369.8 |
| C#CCNC(=O)[CH-]N | C | 373.0 |

**C=CC(N)C(=O)NCC**

| ion formed | atom | deprotonation enthalpy (kcal/mol) |
| --- | --- | --- |
| C=C[C-](N)C(=O)NCC | C | 358.8 |
| C=CC([NH-])C(=O)NCC | N | 376.1 |

**C=CC(N)C(=O)NCN**

| ion formed | atom | deprotonation enthalpy (kcal/mol) |
| --- | --- | --- |
| C=CC(N)C(=O)[N-]CN | N | 353.6 |
| C=C[C-](N)C(=O)NCN | C | 354.9 |
| C=CC([NH-])C(=O)NCN | N | 373.4 |
| C=CC(N)C(=O)NC[NH-] | N | 381.8 |

**C=CCC(N)C(=O)NC**

| ion formed | atom | deprotonation enthalpy (kcal/mol) |
| --- | --- | --- |
| C=CCC(N)C(=O)[N-]C | N | 357.3 |
| C=CC[C-](N)C(=O)NC | C | 375.4 |
| C=CCC([NH-])C(=O)NC | N | 376.9 |

**C=CCNC(=O)C(N)F**

| ion formed | atom | deprotonation enthalpy (kcal/mol) |
| --- | --- | --- |
| C=CC[N-]C(=O)C(N)F | N | 350.0 |
| C=CCNC(=O)[C-](N)F | C | 377.2 |

**C=CCNC(=O)C(N)N**

| ion formed | atom | deprotonation enthalpy (kcal/mol) |
| --- | --- | --- |
| C=CC[N-]C(=O)C(N)N | N | 354.1 |
| C=CCNC(=O)C([NH-])N | N | 375.3 |
| C=CCNC(=O)[C-](N)N | C | 377.0 |

**C=CCNC(=O)C(N)O**

| ion formed | atom | deprotonation enthalpy (kcal/mol) |
| --- | --- | --- |
| C=CC[N-]C(=O)C(N)O | N | 350.2 |
| C=CCNC(=O)C(N)[O-] | O | 358.7 |
| C=CCNC(=O)C([NH-])O | N | 373.8 |
| C=CCNC(=O)[C-](N)O | C | 376.9 |

**C=CCNC(=O)CN**

| ion formed | atom | deprotonation enthalpy (kcal/mol) |
| --- | --- | --- |
| C=CC[N-]C(=O)CN | N | 355.4 |
| C=CCNC(=O)[CH-]N | C | 375.5 |

**CC#CCNC(=O)CN**

| ion formed | atom | deprotonation enthalpy (kcal/mol) |
| --- | --- | --- |
| CC#CC[N-]C(=O)CN | N | 354.6 |
| CC#CCNC(=O)[CH-]N | C | 375.2 |

**CC(=O)CNC(=O)CN**

| ion formed | atom | deprotonation enthalpy (kcal/mol) |
| --- | --- | --- |
| CC(=O)C[N-]C(=O)CN | N | 349.4 |
| CC(=O)[CH-]NC(=O)CN | C | 351.9 |
| [CH2-]C(=O)CNC(=O)CN | C | 354.9 |
| CC(=O)CNC(=O)[CH-]N | C | 370.0 |